# Heats of reaction (calculated, isolated molecules, 298.15 K, from a machine-learned potential, ±0.03 eV)

| reaction | ΔH (eV) | ΔG (eV) |
| --- | --- | --- |
| CC(=O)Nc1cncc(C(C)C)c1 + C = CC + CC(C)c1cncc(NC=O)c1 | 0.381 | 0.375 |
| CC(=O)Nc1cncc(C(C)C)c1 + ClCl = CC(=O)Nc1cncc(C(C)(C)Cl)c1 + Cl | -1.314 | -1.255 |